Calculated isomers of C8H8N6O3S (isolated molecules, 298.15 K, ±0.3 kcal/mol):

isomer	enthalpy above the lowest of these (kcal/mol)
CC(C)/C(=C\c1nnc([N+](=O)[O-])o1)c1nnsn1	0.0
CC(C)/C(=C/c1nnc([N+](=O)[O-])o1)c1nnsn1	0.8